# Enthalpies of isomers (calculated, gas phase, 298.15 K)

## C16H20N2O2S2 (±1.3 kJ/mol)

isomer                                                      ΔH relative to the lowest isomer listed (kJ/mol)
CS(=O)(=O)c1cc(/C=N/[C@@H]2CC[C@@H]3CC[C@H]32)c2c(c1)SCN2   86
CS(=O)(=O)c1cc(/C=N/[C@@H]2CC[C@@H]3CC[C@@H]32)c2c(c1)SCN2  2
CS(=O)(=O)c1cc(/C=N/[C@@H]2CC[C@H]3CC[C@H]32)c2c(c1)SCN2    0
CS(=O)(=O)c1cc(/C=N/[C@@H]2CC[C@H]3CC[C@@H]32)c2c(c1)SCN2   86

## C8H17N3O2 (±1 kJ/mol)

isomer                         ΔH relative to the lowest isomer listed (kJ/mol)
CC[C@@H]1CNCC[C@@]1(/C=N\O)NO  13
CC[C@@H]1CNCC[C@@]1(/C=N/O)NO  4
CC[C@@H]1CNCC[C@]1(/C=N/O)NO   0
CC[C@@H]1CNCC[C@]1(/C=N\O)NO   9

## C5H6ClNO2 (±1.7 kJ/mol)

isomer               ΔH relative to the lowest isomer listed (kJ/mol)
C=C/C=N/OC(=O)CCl    191
CC(=O)CC(=O)/N=C/Cl  28
N#CCC(=O)OCCCl       0
C=CCC(=O)O/N=C\Cl    200

## C5H10N2O2 (±0.8 kJ/mol)

isomer                     ΔH relative to the lowest isomer listed (kJ/mol)
CN(C)[N@@]1C[C@H]1C(=O)O   0
CN(C)[N@@]1C[C@@H]1C(=O)O  1